# Electron affinities of radicals (computed, gas phase, 298.15 K, machine-learned potential, ±3 kJ/mol)

radical	anion	electron affinity (kJ/mol)
C[Si](C)(C)N(C#Cc1cccc2ccccc12)C1CCC[N]C1	C[Si](C)(C)N(C#Cc1cccc2ccccc12)C1CCC[N-]C1	118.5
C[Si](C)(C)Cc1c([NH])cccc1O	C[Si](C)(C)Cc1c([NH-])cccc1O	171.8
C[Si](C)(C)Cc1c(N)cccc1[O]	C[Si](C)(C)Cc1c(N)cccc1[O-]	214.4
C[Si](C)(C)N(C(=O)[N]c1ccnnc1)C(=O)C(F)(F)c1nnns1	C[Si](C)(C)N(C(=O)[N-]c1ccnnc1)C(=O)C(F)(F)c1nnns1	424.0